Calculated enthalpies of isomers (isolated molecules, 298.15 K):

**C7H12S (±0.016 eV)**

isomer	ΔH relative to the lowest isomer listed (eV)
CC#CCSCCC	0.429
C=CC[C@H]1C[C@@H]1SC	0.311
CS/C=C(\C)C1CC1	0.167
C=CS[C@H](C=C)CC	0.014
C=CCS/C=C\CC	0.000

**C10H12N2 (±0.01 eV)**

isomer	ΔH relative to the lowest isomer listed (eV)
C=CC[C@H]1N[C@H]1c1ccncc1	0.005
C=CC[C@H]1N[C@@H]1c1ccncc1	0.000

**C14H20Si (±0.011 eV)**

isomer	ΔH relative to the lowest isomer listed (eV)
C=C[C@H](Cc1ccccc1)C[C@@H]([SiH3])C=C	0.026
C=C[C@H](Cc1ccccc1)C[C@H]([SiH3])C=C	0.000

**C10H14O (±0.009 eV)**

isomer	ΔH relative to the lowest isomer listed (eV)
C#C[C@H]1CCCC[C@H]1C(C)=O	0.029
C#C[C@H]1CCCC[C@@H]1C(C)=O	0.000

**C12H20FN4PS2 (±0.013 eV)**

isomer	ΔH relative to the lowest isomer listed (eV)
CC[P@](C)[C@]12CCS[C@@H]1C[C@@H](Nc1nnsn1)[C@H](F)C2	0.178
CC[P@](C)[C@]12CCS[C@@H]1C[C@@H](Nc1nnsn1)[C@@H](F)C2	0.106
CC[P@](C)[C@]12CCS[C@@H]1C[C@H](Nc1nnsn1)[C@@H](F)C2	0.020
CC[P@](C)[C@@]12CCS[C@H]1C[C@H](Nc1nnsn1)[C@H](F)C2	0.000

**C9H8BNO3 (±0.01 eV)**

isomer	ΔH relative to the lowest isomer listed (eV)
N#Cc1ccc([C@H]2O[C@H]2B(O)O)cc1	0.062
N#Cc1ccc([C@H]2O[C@@H]2B(O)O)cc1	0.000

**C6H8BrF3 (±0.009 eV)**

isomer	ΔH relative to the lowest isomer listed (eV)
FC(F)(F)[C@H]1CC[C@@H](Br)C1	0.064
FC(F)(F)[C@H]1CC[C@H](Br)C1	0.000

**C6H6N2O3 (±0.02 eV)**

isomer	ΔH relative to the lowest isomer listed (eV)
O=C(O)ONc1ccccn1	0.823
O=C(OCO)c1cnccn1	0.182
O=C(O)COc1cnccn1	0.000